## Chair cut from gallium nitride, Ga14N14, computed

Root-mean-square spreads of the atoms along three axes (Å): as cut 3.2 × 2.8 × 1.6, relaxed 3.9 × 1.9 × 1.6

Energy released: 23.2 eV, ±2%

As cut (Å):
N -3.37 -3.41 -3.37
Ga -2.22 -4.51 -2.24
Ga -2.26 -2.23 -4.50
Ga -2.25 -2.24 -0.03
Ga -2.27 -2.27 4.49
Ga -2.26 0.00 2.21
Ga -2.26 0.03 6.76
Ga -2.26 2.23 4.52
N -1.14 -3.44 -5.60
N -1.16 -3.40 -1.14
N -1.13 -3.39 3.36
N -1.16 -1.13 1.13
N -1.13 -1.12 5.60
N -1.11 1.13 3.41
Ga -0.01 -2.25 2.24
Ga -0.03 2.27 2.24
N 1.12 -3.40 1.12
N 1.14 1.15 1.15
Ga 2.27 -2.26 0.01
Ga 2.23 0.01 2.26
Ga 2.26 2.23 -4.50
Ga 2.24 2.22 -0.01
N 3.41 -3.39 -1.17
N 3.41 -1.11 1.10
N 3.40 1.13 -1.09
N 3.43 3.36 -3.37
N 3.36 3.40 1.10
Ga 4.55 2.28 -2.26

Relaxed (Å):
N -2.55 0.18 -4.36
Ga -1.77 -0.77 -3.11
Ga -1.47 1.22 -5.26
Ga -0.95 -1.75 -0.26
Ga -0.71 -2.02 5.61
Ga -1.82 -1.36 2.78
Ga -0.43 0.36 7.81
Ga -1.11 1.09 4.68
N -0.54 2.32 -6.26
N -1.21 -1.95 -1.99
N -1.26 -2.70 4.01
N -1.61 -2.47 1.30
N -0.77 -0.20 6.01
N -1.41 0.45 2.92
Ga -0.48 -3.44 2.47
Ga -0.19 0.79 1.61
N 1.23 -3.64 1.84
N 0.62 -0.65 0.45
Ga 3.01 -3.95 2.36
Ga 1.77 -1.88 1.25
Ga 1.03 2.47 -5.50
Ga 1.49 0.78 -0.65
N 3.89 -5.53 2.92
N 3.38 -2.13 2.14
N 2.57 0.47 -2.01
N 2.61 2.65 -4.75
N 0.91 1.92 0.71
Ga 2.56 1.64 -3.31

* * *

## Cross cut from potassium bromide, K29Br29, heated, 1.5 ps at each temperature

| temperature (K) | bonds left from before heating | pieces | outcome |
| --- | --- | --- | --- |
| 300 | 98% | 1 | bends but holds |
| 700 | 92% | 1 | bends but holds |
| 1100 | 70% | 1 | rearranges |
| 1600 | 58% | 1 | loses its order |
| 2200 | 43% | 1 | loses its order |

* * *

## Fish cut from silicon carbide, C14H38Si17, heated, 1.5 ps at each temperature

temperature (K): 300, 700, 1100, 1600, 2200
bonds left from before heating: 100%, 100%, 100%, 100%, 100%
pieces: 1, 1, 1, 1, 1
outcome: holds its shape, holds its shape, holds its shape, holds its shape, holds its shape

* * *

## Letter cut from different solids and heated, 1.5 ps at each temperature

| cut from | atoms | 300 K | 700 K | 1100 K | 1600 K | 2200 K |
| --- | --- | --- | --- | --- | --- | --- |
| calcium oxide | Ca15O15 | loses its shape without heat | loses its shape without heat | loses its shape without heat | loses its shape without heat | loses its shape without heat |
| germanium | Ge18H26 | holds its shape | holds its shape | holds its shape | holds its shape | holds its shape |
| gold | Au32 | loses its shape without heat | loses its shape without heat | loses its shape without heat | loses its shape without heat | loses its shape without heat |
| germanium | Ge12H22 | holds its shape | holds its shape | bends but holds | holds its shape | holds its shape |
| potassium bromide | K12Br12 | loses its shape without heat | loses its shape without heat | loses its shape without heat | loses its shape without heat | loses its shape without heat |
| silicon carbide | C5H18Si5 | holds its shape | holds its shape | holds its shape | holds its shape | bends but holds |
| lithium fluoride | Li14F14 | bends but holds | rearranges | rearranges | loses its order | loses its order |
| silicon | H40Si29 | bends but holds | holds its shape | bends but holds | bends but holds | holds its shape |
| table salt | Na14Cl14 | loses its shape without heat | loses its shape without heat | loses its shape without heat | loses its shape without heat | loses its shape without heat |
| silicon carbide | C7H26Si8 | holds its shape | holds its shape | holds its shape | holds its shape | holds its shape |
| calcium oxide | Ca13O13 | loses its shape without heat | loses its shape without heat | loses its shape without heat | loses its shape without heat | loses its shape without heat |
| silver | Ag38 | loses its shape without heat | loses its shape without heat | loses its shape without heat | loses its shape without heat | loses its shape without heat |
| gold | Au38 | loses its shape without heat | loses its shape without heat | loses its shape without heat | loses its shape without heat | loses its shape without heat |
| gold | Au34 | loses its shape without heat | loses its shape without heat | loses its shape without heat | loses its shape without heat | loses its shape without heat |
| silicon carbide | C7H18Si6 | bends but holds | bends but holds | bends but holds | bends but holds | bends but holds |
| silver | Ag32 | loses its shape without heat | loses its shape without heat | loses its shape without heat | loses its shape without heat | loses its shape without heat |
| silver chloride | Ag21Cl21 | loses its shape without heat | loses its shape without heat | loses its shape without heat | loses its shape without heat | loses its shape without heat |
| calcium oxide | Ca14O14 | loses its shape without heat | loses its shape without heat | loses its shape without heat | loses its shape without heat | loses its shape without heat |
| germanium | Ge13H20 | holds its shape | holds its shape | bends but holds | holds its shape | bends but holds |
| diamond | C19H26 | holds its shape | holds its shape | bends but holds | holds its shape | holds its shape |
| gold | Au24 | loses its shape without heat | loses its shape without heat | loses its shape without heat | loses its shape without heat | loses its shape without heat |
| silicon carbide | C10H28Si11 | holds its shape | holds its shape | holds its shape | holds its shape | holds its shape |
| magnesium oxide | Mg12O12 | holds its shape | bends but holds | folds up | bends but holds | bends but holds |
| silver chloride | Ag16Cl16 | loses its shape without heat | loses its shape without heat | loses its shape without heat | loses its shape without heat | loses its shape without heat |
| diamond | C19H32 | holds its shape | holds its shape | holds its shape | bends but holds | holds its shape |
| magnesium oxide | Mg12O12 | bends but holds | bends but holds | bends but holds | bends but holds | rearranges |
| silver chloride | Ag19Cl19 | loses its shape without heat | loses its shape without heat | loses its shape without heat | loses its shape without heat | loses its shape without heat |
| germanium | Ge20H26 | bends but holds | holds its shape | bends but holds | holds its shape | bends but holds |
| lithium fluoride | Li16F16 | loses its shape without heat | loses its shape without heat | loses its shape without heat | loses its shape without heat | loses its shape without heat |

* * *

## Spiral cut from silver, Ag42

Root-mean-square spreads of the atoms along three axes (Å): as cut 4.7 × 4.1 × 3.6, relaxed 3.0 × 2.4 × 2.0

Energy released: 32.1 eV, error not measured

* * *

## Stick-man cut from table salt, Na16Cl16

Root-mean-square spreads of the atoms along three axes (Å): as cut 5.6 × 3.5 × 1.1, relaxed 4.9 × 2.0 × 1.4

Energy released: 15.9 eV, ±2%